Bonds broken and formed, calculated (isolated molecules, 298.15 K, bond dissociation enthalpies in kcal/mol, from a machine-learned potential, ±0.5 kcal/mol)

CC(C)CCS(C)(=O)=O + hydrogen peroxide, OO → CC(C)CC(O)S(C)(=O)=O + water, O; broken C-H in CC(C)CCS(C)(=O)=O 99.6, O-O in hydrogen peroxide, OO 50.1; formed C-O in CC(C)CC(O)S(C)(=O)=O 96.3, H-O in water, O 118.6; ΔH 149.7 - 214.9 = -65.2 kcal/mol